## Computed conformers (gas phase, atoms numbered as in the SMILES, hydrogens last, from a machine-learned potential, ±0.1 kcal/mol)

### O=Cc1ccc2nc(C=O)[nH]c2c1

| conformer | shape | ΔE (kcal/mol) |
| --- | --- | --- |
| 1 | O1-C2-C3-C4 180°; N7-C8-C9-O10 179° | 0.00 |
| 2 | O1-C2-C3-C4 180°; N7-C8-C9-O10 0° | 6.70 |

### C#Cc1cc(NC(C)=O)on1

| conformer | shape | ΔE (kcal/mol) |
| --- | --- | --- |
| 1 | C4-C5-N6-C7 0°; C5-N6-C7-C8 179° | 0.00 |
| 2 | C4-C5-N6-C7 0°; C5-N6-C7-C8 0° | 2.60 |
| 3 | C4-C5-N6-C7 -180°; C5-N6-C7-C8 0° | 3.42 |
| 4 | C4-C5-N6-C7 179°; C5-N6-C7-C8 178° | 6.38 |

### CC(C)([C@H](c1nc(OC(F)(F)F)n[nH]1)[Si](C)(C)C)[Si](C)(C)C

| conformer | shape | ΔE (kcal/mol) |
| --- | --- | --- |
| 1 | C1-C2-C4-C5 67°; C2-C4-C5-N6 -66°; N6-C7-O8-C9 5°; C7-O8-C9-F10 -64°; C2-C4-Si15-C16 58° | 0.00 |
| 2 | C1-C2-C4-C5 62°; C2-C4-C5-N6 -67°; N6-C7-O8-C9 2°; C7-O8-C9-F10 -63°; C2-C4-Si15-C16 -76° | 0.06 |
| 3 | C1-C2-C4-C5 63°; C2-C4-C5-N6 -67°; N6-C7-O8-C9 -178°; C7-O8-C9-F10 -62°; C2-C4-Si15-C16 -75° | 0.46 |

### NN[C@H](F)Sc1cccc(C(=O)CC(=O)O)c1

| conformer | shape | ΔE (kcal/mol) |
| --- | --- | --- |
| 1 | H18-N1-N2-C3 -169°; N1-N2-C3-F4 -69°; N2-C3-S5-C6 -86°; C3-S5-C6-C7 -122°; C9-C10-C11-O12 -1°; hydrogen bond N1-H···O15 2.20 Å | 0.00 |
| 2 | H18-N1-N2-C3 -148°; N1-N2-C3-F4 -57°; N2-C3-S5-C6 46°; C3-S5-C6-C7 -120°; C9-C10-C11-O12 -9° | 1.62 |
| 3 | H18-N1-N2-C3 -157°; N1-N2-C3-F4 -61°; N2-C3-S5-C6 54°; C3-S5-C6-C7 72°; C9-C10-C11-O12 -177°; hydrogen bond O16-H···O12 1.71 Å | 4.80 |
| 4 | H18-N1-N2-C3 82°; N1-N2-C3-F4 -63°; N2-C3-S5-C6 -84°; C3-S5-C6-C7 40°; C9-C10-C11-O12 174° | 4.94 |
| 5 | H18-N1-N2-C3 33°; N1-N2-C3-F4 -56°; N2-C3-S5-C6 -85°; C3-S5-C6-C7 48°; C9-C10-C11-O12 1° | 4.96 |

### C(#C[C@H]1CCc2[nH]nnc2C1)C1CCCC1

| conformer | shape | ΔE (kcal/mol) |
| --- | --- | --- |
| 1 | differs in other angles | 0.00 |
| 2 | differs in other angles | 0.16 |
| 3 | differs in other angles | 0.35 |
| 4 | differs in other angles | 0.46 |
| 5 | differs in other angles | 0.98 |

### CC(C)/C=C/[C@H]1C[C@@H]1c1cccs1

| conformer | shape | ΔE (kcal/mol) |
| --- | --- | --- |
| 1 | C1-C2-C4-C5 -119°; C4-C5-C6-C7 145°; C7-C8-C9-C10 -125° | 0.00 |
| 2 | C1-C2-C4-C5 1°; C4-C5-C6-C7 145°; C7-C8-C9-C10 -115° | 0.19 |
| 3 | C1-C2-C4-C5 -122°; C4-C5-C6-C7 19°; C7-C8-C9-C10 -109° | 0.78 |
| 4 | C1-C2-C4-C5 -119°; C4-C5-C6-C7 -97°; C7-C8-C9-C10 -114° | 0.89 |
| 5 | C1-C2-C4-C5 -1°; C4-C5-C6-C7 17°; C7-C8-C9-C10 2° | 0.93 |